Bond strengths (calculated, isolated molecules, 298.15 K, ±0.5 kcal/mol)

C#Cc1cc(=O)cco1

bond: radicals formed, bond dissociation enthalpy (kcal/mol)
C-C: [C]#C + O=c1c[c]occ1, 137.6
C-H: [C]#Cc1cc(=O)cco1 + [H] (hydrogen atom), 132.7
C-H: C#Cc1[c]c(=O)cco1 + [H] (hydrogen atom), 116.9
C-H: C#Cc1cc(=O)[c]co1 + [H] (hydrogen atom), 116.6
C-H: C#Cc1cc(=O)c[c]o1 + [H] (hydrogen atom), 113.0

C=C(C)c1cc(=O)cco1

C-C: C=[C]c1cc(=O)cco1 + [CH3] (methyl radical), 97.9
C-C: C=[C]C + O=c1c[c]occ1, 116.6
C-H: [CH]=C(C)c1cc(=O)cco1 + [H] (hydrogen atom), 113.0
C-H: [CH2]C(=C)c1cc(=O)cco1 + [H] (hydrogen atom), 90.6
C-H: C=C(C)c1[c]c(=O)cco1 + [H] (hydrogen atom), 115.6
C-H: C=C(C)c1cc(=O)[c]co1 + [H] (hydrogen atom), 116.6
C-H: C=C(C)c1cc(=O)c[c]o1 + [H] (hydrogen atom), 112.4

C=Cc1cc(=O)cco1

C-C: [CH]=C (vinyl radical) + O=c1c[c]occ1, 119.2
C-H: [CH]=Cc1cc(=O)cco1 + [H] (hydrogen atom), 112.8
C-H: C=[C]c1cc(=O)cco1 + [H] (hydrogen atom), 107.0
C-H: C=Cc1[c]c(=O)cco1 + [H] (hydrogen atom), 116.4
C-H: C=Cc1cc(=O)[c]co1 + [H] (hydrogen atom), 116.6
C-H: C=Cc1cc(=O)c[c]o1 + [H] (hydrogen atom), 112.6

CC(=O)Cc1cc(=O)cco1

C-C: [CH3] (methyl radical) + O=[C]Cc1cc(=O)cco1, 85.4
C-C: C[C]=O (acetyl radical) + [CH2]c1cc(=O)cco1, 70.6
C-C: [CH2]C(C)=O + O=c1c[c]occ1, 99.1
C-H: [CH2]C(=O)Cc1cc(=O)cco1 + [H] (hydrogen atom), 96.6
C-H: CC(=O)[CH]c1cc(=O)cco1 + [H] (hydrogen atom), 86.7
C-H: CC(=O)Cc1[c]c(=O)cco1 + [H] (hydrogen atom), 116.1
C-H: CC(=O)Cc1cc(=O)[c]co1 + [H] (hydrogen atom), 116.6
C-H: CC(=O)Cc1cc(=O)c[c]o1 + [H] (hydrogen atom), 112.9

CC(=O)Nc1cc(=O)cco1

C-C: [CH3] (methyl radical) + O=[C]Nc1cc(=O)cco1, 89.4
C-N: C[C]=O (acetyl radical) + [NH]c1cc(=O)cco1, 79.7
C-N: CC([NH])=O + O=c1c[c]occ1, 112.0
C-H: [CH2]C(=O)Nc1cc(=O)cco1 + [H] (hydrogen atom), 98.0
N-H: CC(=O)[N]c1cc(=O)cco1 + [H] (hydrogen atom), 95.8
C-H: CC(=O)Nc1[c]c(=O)cco1 + [H] (hydrogen atom), 116.8
C-H: CC(=O)Nc1cc(=O)[c]co1 + [H] (hydrogen atom), 116.7
C-H: CC(=O)Nc1cc(=O)c[c]o1 + [H] (hydrogen atom), 113.0

CC(=O)c1cc(=O)cco1

C-C: [CH3] (methyl radical) + O=[C]c1cc(=O)cco1, 88.0
C-C: C[C]=O (acetyl radical) + O=c1c[c]occ1, 96.3
C-H: [CH2]C(=O)c1cc(=O)cco1 + [H] (hydrogen atom), 95.8
C-H: CC(=O)c1[c]c(=O)cco1 + [H] (hydrogen atom), 116.3
C-H: CC(=O)c1cc(=O)[c]co1 + [H] (hydrogen atom), 116.6
C-H: CC(=O)c1cc(=O)c[c]o1 + [H] (hydrogen atom), 112.9

CC(C)(C)c1cc(=O)cco1

C-C: [CH3] (methyl radical) + C[C](C)c1cc(=O)cco1, 75.9
C-C: C[C](C)C (tert-butyl radical) + O=c1c[c]occ1, 103.3
C-H: [CH2]C(C)(C)c1cc(=O)cco1 + [H] (hydrogen atom), 102.9
C-H: CC(C)(C)c1[c]c(=O)cco1 + [H] (hydrogen atom), 115.3
C-H: CC(C)(C)c1cc(=O)[c]co1 + [H] (hydrogen atom), 116.5
C-H: CC(C)(C)c1cc(=O)c[c]o1 + [H] (hydrogen atom), 112.2

CC(C)c1cc(=O)cco1

C-C: [CH3] (methyl radical) + C[CH]c1cc(=O)cco1, 77.0
C-C: C[CH]C (isopropyl radical) + O=c1c[c]occ1, 104.8
C-H: [CH2]C(C)c1cc(=O)cco1 + [H] (hydrogen atom), 102.6
C-H: C[C](C)c1cc(=O)cco1 + [H] (hydrogen atom), 86.0
C-H: CC(C)c1[c]c(=O)cco1 + [H] (hydrogen atom), 115.7
C-H: CC(C)c1cc(=O)[c]co1 + [H] (hydrogen atom), 116.4
C-H: CC(C)c1cc(=O)c[c]o1 + [H] (hydrogen atom), 112.4